# Deprotonation enthalpies, computed (gas phase, 298.15 K, ±0.018 eV)

## CCOP(=O)(O)O

{"ion_formed": "CCOP(=O)([O-])O", "atom": "O", "deprotonation_enthalpy_ev": 14.293}

## N=C(N)CBr

{"ion_formed": "N=C([NH-])CBr", "atom": "N", "deprotonation_enthalpy_ev": 15.577}